Deprotonation enthalpies (computed, isolated molecules, 298.15 K, ±0.5 kcal/mol)

NC(=O)C(Nc1cccs1)C(=O)O

ion formed,atom,deprotonation enthalpy (kcal/mol)
NC(=O)C(Nc1cccs1)C(=O)[O-],O,328.7
NC(=O)[C-](Nc1cccs1)C(=O)O,C,333.3
NC(=O)C([N-]c1cccs1)C(=O)O,N,346.1

O=C(NCS)OCc1ccccc1

ion formed,atom,deprotonation enthalpy (kcal/mol)
O=C(NC[S-])OCc1ccccc1,S,343.6
O=C([N-]CS)OCc1ccccc1,N,349.6

N=C(O)Cc1cccs1

ion formed,atom,deprotonation enthalpy (kcal/mol)
N=C([O-])Cc1cccs1,O,343.6

O=C(O)c1cncc(-c2ccccc2)c1

ion formed,atom,deprotonation enthalpy (kcal/mol)
O=C([O-])c1cncc(-c2ccccc2)c1,O,334.2

CC=C=CS(C)=O

ion formed,atom,deprotonation enthalpy (kcal/mol)
[CH2-]S(=O)C=C=CC,C,372.6

O=C1CC([N+](=O)[O-])CN1O

ion formed,atom,deprotonation enthalpy (kcal/mol)
O=C1C[C-]([N+](=O)[O-])CN1O,C,339.9
O=C1[CH-]C([N+](=O)[O-])CN1O,C,344.1
O=C1CC([N+](=O)[O-])CN1[O-],O,344.3

Oc1cocc1C1CC1

ion formed,atom,deprotonation enthalpy (kcal/mol)
[O-]c1cocc1C1CC1,O,351.0